# Electron affinities of radicals (calculated, gas phase, 298.15 K, ±0.5 kcal/mol)

| radical | anion | electron affinity (kcal/mol) |
| --- | --- | --- |
| [O]Cc1ccc2c(O)c[nH]c2c1 | [O-]Cc1ccc2c(O)c[nH]c2c1 | 50.5 |
| [O]c1c[nH]c2cc(CO)ccc12 | [O-]c1c[nH]c2cc(CO)ccc12 | 39.3 |